Tautomeric equilibria, calculated (isolated molecules, 298.15 K, from a machine-learned potential, ±0.4 kcal/mol)

tautomer A	tautomer B	ΔH (A to B) (kcal/mol)	ΔG (A to B) (kcal/mol)
C=NC(O)=CC#CC	C=NC(=O)CC#CC	-4.5	-5.5